Reaction thermochemistry, computed (isolated molecules, 298.15 K, ±0.04 eV)

{"reaction": "CC(=O)c1cc(CO)nc(-c2ccc(Cl)cc2)n1 + hydrogen chloride (Cl) = CC(=O)c1cc(CO)nc(-c2ccccc2)n1 + chlorine (ClCl)", "delta_h_ev": 1.274, "gibbs_energy_of_reaction_ev": 1.252}
{"reaction": "ethane (CC) + O=Cc1cc(CO)nc(-c2ccccc2)n1 = CC(=O)c1cc(CO)nc(-c2ccccc2)n1 + methane (C)", "delta_h_ev": -0.458, "gibbs_energy_of_reaction_ev": -0.421}
{"reaction": "CC(O)c1cc(CO)nc(-c2ccccc2)n1 = CC(=O)c1cc(CO)nc(-c2ccccc2)n1 + hydrogen ([H][H])", "delta_h_ev": 0.666, "gibbs_energy_of_reaction_ev": 0.269}
{"reaction": "CC(O)(O)c1cc(CO)nc(-c2ccccc2)n1 = CC(=O)c1cc(CO)nc(-c2ccccc2)n1 + water (O)", "delta_h_ev": 0.233, "gibbs_energy_of_reaction_ev": -0.290}
{"reaction": "CC(=O)c1cc(CO)nc(-c2cccc(Cl)c2)n1 + hydrogen chloride (Cl) = CC(=O)c1cc(CO)nc(-c2ccccc2)n1 + chlorine (ClCl)", "delta_h_ev": 1.265, "gibbs_energy_of_reaction_ev": 1.236}
{"reaction": "CC(=O)c1cc(C=O)nc(-c2ccccc2)n1 + hydrogen ([H][H]) = CC(=O)c1cc(CO)nc(-c2ccccc2)n1", "delta_h_ev": -0.862, "gibbs_energy_of_reaction_ev": -0.486}
{"reaction": "CC(O)(C#N)c1cc(CO)nc(-c2ccccc2)n1 = CC(=O)c1cc(CO)nc(-c2ccccc2)n1 + hydrogen cyanide (C#N)", "delta_h_ev": 0.433, "gibbs_energy_of_reaction_ev": -0.080}
{"reaction": "O=C(CCl)c1cc(CO)nc(-c2ccccc2)n1 + hydrogen chloride (Cl) = CC(=O)c1cc(CO)nc(-c2ccccc2)n1 + chlorine (ClCl)", "delta_h_ev": 1.031, "gibbs_energy_of_reaction_ev": 1.000}
{"reaction": "O=C(CCl)c1cc(Cl)nc(Cl)n1 + hydrogen chloride (Cl) = CC(=O)c1cc(Cl)nc(Cl)n1 + chlorine (ClCl)", "delta_h_ev": 1.008, "gibbs_energy_of_reaction_ev": 0.978}
{"reaction": "CC(=NO)c1cc(Cl)nc(Cl)n1 + water (O) = CC(=O)c1cc(Cl)nc(Cl)n1 + hydroxylamine (NO)", "delta_h_ev": 0.561, "gibbs_energy_of_reaction_ev": 0.496}
{"reaction": "CN=C(C)c1cc(Cl)nc(Cl)n1 + water (O) = CC(=O)c1cc(Cl)nc(Cl)n1 + methylamine (CN)", "delta_h_ev": 0.151, "gibbs_energy_of_reaction_ev": 0.108}
{"reaction": "CC(=O)c1nc(Cl)nc(Cl)c1Cl + hydrogen chloride (Cl) = CC(=O)c1cc(Cl)nc(Cl)n1 + chlorine (ClCl)", "delta_h_ev": 0.895, "gibbs_energy_of_reaction_ev": 0.871}
{"reaction": "CC(=O)c1nc(Cl)nc(Cl)c1[N+](=O)[O-] + water (O) = CC(=O)c1cc(Cl)nc(Cl)n1 + nitric acid (O[N+](=O)[O-])", "delta_h_ev": 0.685, "gibbs_energy_of_reaction_ev": 0.616}
{"reaction": "CC(O)(C#N)c1cc(Cl)nc(Cl)n1 = CC(=O)c1cc(Cl)nc(Cl)n1 + hydrogen cyanide (C#N)", "delta_h_ev": 0.400, "gibbs_energy_of_reaction_ev": -0.111}
{"reaction": "CC(O)c1cc(Cl)nc(Cl)n1 = CC(=O)c1cc(Cl)nc(Cl)n1 + hydrogen ([H][H])", "delta_h_ev": 0.691, "gibbs_energy_of_reaction_ev": 0.296}
{"reaction": "CN(C)c1cc(C(C)(O)C#N)nc(CN)n1 = CC(=O)c1cc(N(C)C)nc(CN)n1 + hydrogen cyanide (C#N)", "delta_h_ev": 0.506, "gibbs_energy_of_reaction_ev": 0.001}
{"reaction": "CC(O)c1cc(N(C)C)nc(CN)n1 = CC(=O)c1cc(N(C)C)nc(CN)n1 + hydrogen ([H][H])", "delta_h_ev": 0.653, "gibbs_energy_of_reaction_ev": 0.249}
{"reaction": "CN=C(C)c1cc(N(C)C)nc(CN)n1 + water (O) = CC(=O)c1cc(N(C)C)nc(CN)n1 + methylamine (CN)", "delta_h_ev": 0.071, "gibbs_energy_of_reaction_ev": 0.019}
{"reaction": "CC(=O)c1nc(CN)nc(N(C)C)c1Cl + hydrogen chloride (Cl) = CC(=O)c1cc(N(C)C)nc(CN)n1 + chlorine (ClCl)", "delta_h_ev": 0.790, "gibbs_energy_of_reaction_ev": 0.737}
{"reaction": "COC(C)(O)c1cc(N(C)C)nc(CN)n1 = CC(=O)c1cc(N(C)C)nc(CN)n1 + methanol (CO)", "delta_h_ev": 0.447, "gibbs_energy_of_reaction_ev": -0.143}
{"reaction": "CN(C)c1cc(C(C)(O)O)nc(CN)n1 = CC(=O)c1cc(N(C)C)nc(CN)n1 + water (O)", "delta_h_ev": 0.225, "gibbs_energy_of_reaction_ev": -0.285}
{"reaction": "CC(=O)c1cc(N(C)CCl)nc(CN)n1 + hydrogen chloride (Cl) = CC(=O)c1cc(N(C)C)nc(CN)n1 + chlorine (ClCl)", "delta_h_ev": 1.387, "gibbs_energy_of_reaction_ev": 1.319}
{"reaction": "CC(=NO)c1cc(N(C)C)nc(CN)n1 + water (O) = CC(=O)c1cc(N(C)C)nc(CN)n1 + hydroxylamine (NO)", "delta_h_ev": 0.502, "gibbs_energy_of_reaction_ev": 0.438}